A distorted molecule: calculated positions (Å), displacements from the relaxed shape (Å), forces (eV/Å, ±0.009) and work on the way back, half of force times distance (eV); atoms in the order of the SMILES, hydrogens last

N#Cc1ccc(N(C(=O)O)c2cccs2)cc1:

atom x y z dx dy dz Fx Fy Fz work
N1 2.128 -5.334 -1.426 0.009 -0.032 -0.004 -0.151 0.705 0.127 0.012
C2 1.821 -4.235 -1.197 0.014 -0.028 0.011 -0.574 1.276 0.454 0.019
C3 1.373 -2.806 -0.879 -0.042 0.049 0.063 1.092 -6.018 -1.582 0.220
C4 2.287 -1.856 -0.932 -0.076 -0.024 0.018 6.282 3.031 -0.391 0.279
C5 1.998 -0.529 -0.693 0.009 -0.005 -0.003 -1.945 0.490 0.368 0.011
C6 0.631 -0.117 -0.394 -0.020 0.110 0.031 2.706 -6.626 -1.772 0.419
N7 0.269 1.104 -0.156 0.043 0.006 -0.031 -3.326 5.032 1.175 0.075
C8 0.811 2.230 -0.727 -0.030 0.037 -0.030 1.424 -1.842 1.085 0.072
O9 1.762 2.157 -1.442 0.038 0.005 0.076 0.701 0.740 -1.446 0.040
O10 0.309 3.302 -0.178 -0.016 -0.041 0.046 1.001 4.037 -1.723 0.130
C11 -0.889 1.326 0.628 -0.020 0.056 -0.124 1.456 -1.424 3.630 0.279
C12 -2.172 1.590 0.373 -0.019 -0.012 -0.060 0.053 0.018 1.989 0.060
C13 -2.996 1.653 1.559 -0.011 -0.029 -0.021 2.614 -0.101 2.028 0.034
C14 -2.317 1.474 2.791 -0.005 0.073 0.055 2.280 -0.532 -6.344 0.200
S15 -0.590 1.043 2.483 0.073 -0.009 0.034 -2.197 1.054 -1.919 0.118
C16 -0.292 -1.158 -0.377 0.006 0.091 0.032 -1.768 -2.946 -0.765 0.152
C17 0.085 -2.572 -0.713 0.005 -0.015 -0.047 -3.596 3.170 2.092 0.082
H18 3.454 -2.105 -1.153 0.056 -0.039 0.001 -3.125 0.473 0.552 0.096
H19 2.723 0.243 -0.746 -0.004 -0.017 -0.043 0.672 0.226 -0.085 0.001
H20 0.823 4.071 -0.672 0.008 0.032 0.004 -1.553 -2.083 1.587 0.036
H21 -2.436 1.798 -0.605 0.039 0.010 -0.025 -1.017 0.304 -1.656 -0.002
H22 -3.997 1.928 1.607 0.038 -0.003 0.056 -1.615 0.296 -0.370 0.041
H23 -2.701 1.376 3.707 0.000 0.000 -0.033 -1.407 -0.128 3.287 0.054
H24 -1.408 -0.994 -0.206 -0.077 0.025 -0.013 1.836 -0.026 -0.133 0.070
H25 -0.620 -3.415 -0.641 0.037 -0.068 0.017 0.158 0.875 -0.188 0.028

Sum of the work: 2.527 eV. Energy above the relaxed shape: 2.595 eV